**Calculated bonds broken and formed (gas phase, 298.15 K, bond dissociation enthalpies in kJ/mol, ±1.9 kJ/mol)**

C#CCCCN=O + C -> C#CC + CCCN=O; broken C-C in C#CCCCN=O 524, C-H in C 438; formed C-C in C#CC 528, C-H in CCCN=O 425; ΔH 962 - 953 = 9 kJ/mol